Geometry (calculated, gas phase, Å, at the energy minimum):

26
C11H12F2O
C 0.34 2.04 -0.40
H 1.52 -2.21 -1.31
C -0.06 -1.52 2.14
C 1.77 -2.33 0.82
F 0.85 4.21 0.32
H 0.63 0.29 -2.27
H -0.52 -1.33 3.11
C -0.66 1.42 -1.03
C 0.24 3.06 0.68
H 2.76 -2.77 0.75
C 1.07 -2.01 -0.34
H -2.10 2.31 -0.17
H 1.35 1.76 -0.65
C -0.20 -1.44 -0.27
H 0.68 2.74 1.62
C -0.43 0.34 -2.04
H -0.97 0.59 -2.95
H -1.99 -0.98 -1.34
H -1.75 -0.76 1.04
H 1.75 -2.33 2.97
C 1.21 -2.08 2.07
C -0.92 -1.03 -1.53
C -0.76 -1.20 0.98
O -1.99 1.62 -0.83
H -0.75 -1.77 -2.31
F -1.07 3.39 0.95

Structure: O/C(=C\C(F)F)CCc1ccccc1

29
C9H19N
C -1.02 -2.12 -0.03
H -0.02 1.25 -2.50
H 1.17 3.13 -0.44
H -1.08 -1.97 2.14
H -2.93 -0.35 2.29
C -0.31 -0.18 1.22
H -3.43 -1.71 1.29
C -1.30 -1.35 1.28
H 3.06 1.44 -0.39
H 0.61 -0.43 1.77
H 0.10 -1.41 -1.78
H -0.50 2.56 -0.35
C 0.14 -1.37 -0.69
C -2.74 -0.87 1.36
H -2.95 -0.19 0.53
H 1.39 0.17 -2.56
H 1.63 1.91 -2.43
H 1.10 -1.79 -0.36
H 2.72 -0.28 -0.47
H -1.90 -2.09 -0.68
H -0.77 -3.17 0.14
N -0.06 -0.00 -0.21
C 2.36 0.67 -0.08
C 0.95 0.99 -0.59
C 0.99 1.08 -2.12
H 0.58 2.39 1.04
H -0.72 0.73 1.66
C 0.52 2.35 -0.05
H 2.39 0.62 1.01

Structure: C[C@H]1CCN(C(C)(C)C)C1

32
C13H17NO
C -2.98 -1.99 -1.16
H 5.16 2.03 2.28
H -2.86 -2.86 -0.51
C -1.61 -1.38 -1.43
C 4.78 2.26 0.17
H -0.95 -2.12 -1.91
H 0.29 0.70 -1.02
H 4.10 2.29 -1.87
O 0.98 -0.42 1.85
H -3.43 -2.34 -2.08
N 2.78 1.25 -0.69
H -4.86 -1.44 -0.25
H -0.80 -1.70 0.52
H -4.08 -0.14 -1.14
C -1.88 0.14 0.53
H -1.42 0.49 1.46
C 3.90 1.96 -0.86
H 0.98 -0.88 -1.14
C 4.49 1.81 1.45
C -3.25 -0.46 0.82
C 2.52 0.82 0.55
C -0.95 -0.86 -0.16
H -2.00 1.02 -0.12
H -1.72 -0.56 -2.14
C 0.40 -0.24 -0.47
C 1.26 0.01 0.74
H -3.90 0.28 1.29
H 3.05 0.68 2.61
C -3.89 -0.98 -0.46
H 5.67 2.84 -0.03
H -3.14 -1.28 1.53
C 3.34 1.07 1.65

Structure: O=C(CC1CCCCC1)c1ccccn1